Conformers (calculated, gas phase, atoms numbered as in the SMILES, hydrogens last, machine-learned potential, ±0.1 kcal/mol):

**C#CC/C=C/C=C/c1ccncc1**

| conformer | shape | energy above the lowest (kcal/mol) |
| --- | --- | --- |
| 1 | C2-C3-C4-C5 0°; C4-C5-C6-C7 -180°; C6-C7-C8-C9 -176° | 0.00 |
| 2 | C2-C3-C4-C5 -124°; C4-C5-C6-C7 -180°; C6-C7-C8-C9 2° | 0.69 |
| 3 | C2-C3-C4-C5 0°; C4-C5-C6-C7 -33°; C6-C7-C8-C9 169° | 3.20 |

**C#CC/C=C/C=C\c1ccncc1**

| conformer | shape | energy above the lowest (kcal/mol) |
| --- | --- | --- |
| 1 | C2-C3-C4-C5 3°; C4-C5-C6-C7 175°; C6-C7-C8-C9 -39° | 0.00 |
| 2 | C2-C3-C4-C5 -123°; C4-C5-C6-C7 -175°; C6-C7-C8-C9 -142° | 0.88 |
| 3 | C2-C3-C4-C5 121°; C4-C5-C6-C7 -176°; C6-C7-C8-C9 41° | 0.95 |
| 4 | C2-C3-C4-C5 -1°; C4-C5-C6-C7 44°; C6-C7-C8-C9 42° | 3.77 |

**C#CC/C=C\C=C/c1ccncc1**

| conformer | shape | energy above the lowest (kcal/mol) |
| --- | --- | --- |
| 1 | C2-C3-C4-C5 122°; C4-C5-C6-C7 171°; C6-C7-C8-C9 -38° | 0.00 |
| 2 | C2-C3-C4-C5 116°; C4-C5-C6-C7 172°; C6-C7-C8-C9 143° | 0.03 |
| 3 | C2-C3-C4-C5 125°; C4-C5-C6-C7 -173°; C6-C7-C8-C9 -143° | 0.11 |
| 4 | C2-C3-C4-C5 134°; C4-C5-C6-C7 -172°; C6-C7-C8-C9 -143° | 0.13 |

**C#CC/C=C\C=C\c1ccncc1**

| conformer | shape | energy above the lowest (kcal/mol) |
| --- | --- | --- |
| 1 | C2-C3-C4-C5 122°; C4-C5-C6-C7 179°; C6-C7-C8-C9 176° | 0.00 |
| 2 | C2-C3-C4-C5 124°; C4-C5-C6-C7 179°; C6-C7-C8-C9 -9° | 0.01 |
| 3 | C2-C3-C4-C5 100°; C4-C5-C6-C7 -39°; C6-C7-C8-C9 172° | 2.09 |

**C(/C=C/C1CC1)=C\c1ccco1**

| conformer | shape | energy above the lowest (kcal/mol) |
| --- | --- | --- |
| 1 | C7-C1-C2-C3 179°; C2-C3-C4-C5 -90°; C1-C7-C8-C9 179° | 0.00 |
| 2 | C7-C1-C2-C3 -180°; C2-C3-C4-C5 -90°; C1-C7-C8-C9 -2° | 1.20 |
| 3 | C7-C1-C2-C3 30°; C2-C3-C4-C5 18°; C1-C7-C8-C9 -178° | 3.06 |
| 4 | C7-C1-C2-C3 25°; C2-C3-C4-C5 -19°; C1-C7-C8-C9 180° | 3.64 |
| 5 | C7-C1-C2-C3 11°; C2-C3-C4-C5 -95°; C1-C7-C8-C9 1° | 4.85 |

**C(=C/c1ccco1)/C=C/C1CC1**

| conformer | shape | energy above the lowest (kcal/mol) |
| --- | --- | --- |
| 1 | C1-C2-C3-C4 179°; C2-C1-C8-C9 179°; C8-C9-C10-C11 86° | 0.00 |
| 2 | C1-C2-C3-C4 -180°; C2-C1-C8-C9 -180°; C8-C9-C10-C11 36° | 0.18 |
| 3 | C1-C2-C3-C4 22°; C2-C1-C8-C9 -172°; C8-C9-C10-C11 -15° | 1.00 |
| 4 | C1-C2-C3-C4 24°; C2-C1-C8-C9 -174°; C8-C9-C10-C11 36° | 1.27 |